Calculated reaction enthalpies from bond strengths (isolated molecules, 298.15 K, bond dissociation enthalpies in kJ/mol, machine-learned potential, ±2 kJ/mol)

CC(C)(C)C1CS1 + BrBr (bromine) → BrC1CS1 + CC(C)(C)Br; broken C-C in CC(C)(C)C1CS1 376.0, Br-Br in BrBr (bromine) 192.5; formed C-Br in BrC1CS1 289.3, C-Br in CC(C)(C)Br 297.3; ΔH 568.5 - 586.6 = -18.1 kJ/mol